# Reaction enthalpies from bond strengths, calculated (gas phase, 298.15 K, bond dissociation enthalpies in kcal/mol, ±0.5 kcal/mol)

C#Cc1nc(S)cc(C(F)(F)F)n1 + [H][H] → C#Cc1nccc(C(F)(F)F)n1 + S; broken C-S in C#Cc1nc(S)cc(C(F)(F)F)n1 86.1, H-H in [H][H] 104.1; formed C-H in C#Cc1nccc(C(F)(F)F)n1 107.5, S-H in S 90.9; ΔH 190.2 - 198.4 = -8.2 kcal/mol

CSC1CCCC1Br + O → CSC1CCCC1O + Br; broken C-Br in CSC1CCCC1Br 69.5, O-H in O 118.6; formed C-O in CSC1CCCC1O 95.2, Br-H in Br 87.2; ΔH 188.1 - 182.4 = 5.7 kcal/mol